## Calculated enthalpies of isomers (isolated molecules, 298.15 K)

### C18H26N4OS (±1.4 kJ/mol)

isomer: ΔH relative to the lowest isomer listed (kJ/mol)
- C#C[C@H](O)[C@H](CC[C@H]1CC[C@H](/N=C/C2CCCC2)C1)c1nnns1: 0
- C#C[C@H](O)[C@H](CC[C@H]1CC[C@@H](/N=C\C2CCCC2)C1)c1nnns1: 13
- C#C[C@H](O)[C@H](CC[C@@H]1CC[C@H](/N=C\C2CCCC2)C1)c1nnns1: 17
- C#C[C@H](O)[C@H](CC[C@H]1CC[C@H](/N=C\C2CCCC2)C1)c1nnns1: 24

### C9H12O2S (±2 kJ/mol)

- CS(=O)(=O)C1=C[C@H]2C=CC[C@@H]1C2: 0
- CC(=O)[C@@H]1C=C[C@H]([S@](C)=O)C=C1: 23
- C#C[C@H]1C=CCC[C@@H]1S(C)(=O)=O: 99
- C#CC[C@H]1CCC=C1S(C)(=O)=O: 110
- CC#C/C(=C/S(C)(=O)=O)C1CC1: 186
- C#CC/C=C/[C@H]1C[C@H]1S(C)(=O)=O: 200

### C7H14O3 (±1.9 kJ/mol)

- O=C(O)CCCCCCO: 0
- CC[C@H](COC)OC(C)=O: 59
- COC[C@H](C)COC(C)=O: 61
- CCO[C@H]1CC[C@H](O)OC1: 96
- COCCOCCC(C)=O: 156

### C10H10ClNO2 (±3 kJ/mol)

- CC(=O)O/C=N\Cc1ccc(Cl)cc1: 0
- C/C(=C/c1ccc([N+](=O)[O-])cc1)CCl: 267

### C9H12N2OS (±1 kJ/mol)

- CN(C)[C@H]1C(=O)N[C@@H]1c1cccs1: 0
- CN(C)[C@H]1C(=O)N[C@H]1c1cccs1: 4

### C7H13NO2 (±1.9 kJ/mol)

- NC(=O)[C@@H]1CC[C@@H](O)CC1: 0
- COC1CCN(C=O)CC1: 101
- CN(C)/C=C/CCC(=O)O: 108
- CCCC(=O)C(=O)CCN: 109
- CO[C@H]1C[C@H](N)CCC1=O: 125
- O=C(CCO)NCC1CC1: 131
- NCCC(=O)/C=C\CCO: 158
- CN(/C=C/C=O)CCCO: 178
- CN(C)/C=C/[C@H](C=O)CO: 209
- CON1CC[C@H](C)CC1=O: 213
- O=C[C@H]1CCC[C@@H](NO)C1: 231
- C/N=C(/CCOC)[C@H]1CO1: 319